## Computed geometry (isolated molecules, Å, at the energy minimum)

18
C7H7NO3
O 0.943 0.595 3.379
H 1.374 -2.429 -2.580
H -1.865 0.033 -0.901
H -1.453 0.174 3.247
H -2.858 -0.099 1.384
C 0.333 0.475 2.328
H 1.829 0.724 -1.412
O 1.604 -1.620 -2.104
H 1.968 0.736 0.946
C 0.561 -0.782 -2.249
H 0.275 1.294 -2.064
C -1.808 0.085 1.216
O -0.422 -1.061 -2.883
C 0.146 0.411 -0.123
N -1.039 0.236 2.331
C -1.259 0.166 -0.019
C 0.904 0.555 0.997
C 0.768 0.508 -1.495
SMILES: O=C(O)Cc1cc[nH]c(=O)c1

22
C7H12BrOP
H 0.788 3.166 -0.751
C 1.003 -1.821 0.526
P -1.379 2.087 -0.300
H -0.500 4.344 -0.429
H -1.936 2.973 -2.490
H -1.648 -0.159 1.448
Br 2.585 -0.748 1.091
C -1.488 2.045 -2.135
H 0.227 3.449 0.908
O -0.125 -1.446 1.222
H 2.204 -3.609 0.250
H -2.129 1.220 -2.442
C -0.744 -0.281 0.869
C 1.328 -3.250 0.772
H 0.577 0.509 -0.583
C 0.617 -4.049 1.563
H 0.903 -5.081 1.694
C -0.353 0.620 -0.036
H -0.508 1.927 -2.599
H -0.254 -3.689 2.089
H 0.918 -1.587 -0.534
C -0.085 3.381 -0.133
SMILES: C=C[C@H](Br)O/C=C/P(C)C

26
C12H11F2N
H -1.548 1.823 -0.292
H -3.308 2.939 -1.724
H 1.239 -1.819 -0.327
C 2.095 -0.434 2.717
H 2.999 -0.085 4.627
C 2.930 -0.751 3.777
C 1.160 -1.080 0.464
C 2.808 -2.453 1.682
H 2.795 -3.165 0.868
C 0.289 -0.066 0.300
H 1.522 0.481 2.749
H 0.174 0.689 1.070
C -1.426 1.065 -1.058
C -3.969 2.205 -3.676
F -5.294 2.168 -3.359
C -3.143 2.150 -2.447
H -2.123 0.407 -2.999
C -0.534 0.070 -0.876
C -2.249 1.174 -2.242
H -3.765 1.390 -4.370
H 4.226 -3.569 2.844
C 2.016 -1.305 1.626
N 3.685 -1.854 3.836
C 3.612 -2.680 2.792
F -3.769 3.381 -4.334
H -0.420 -0.683 -1.649
SMILES: FC(F)/C=C/C=C/C=C/c1ccncc1

26
C12H11F2N
N 2.813 -2.340 -2.768
H 0.333 -2.080 -0.507
C 3.777 -1.756 -2.051
C -4.472 2.486 0.185
H 4.415 -0.785 -0.248
C -0.092 0.336 0.809
F -4.656 3.833 0.275
C 3.589 -1.244 -0.774
H -4.334 2.232 -0.865
C -1.154 0.975 1.338
C 1.612 -2.428 -2.192
C 2.325 -1.314 -0.185
H -3.432 2.287 2.101
H 4.749 -1.696 -2.522
C 1.320 -1.942 -0.923
C -2.277 1.423 0.545
H 1.033 0.220 2.641
C 1.040 -0.090 1.602
H 0.842 -2.919 -2.773
H -1.188 1.167 2.405
C 2.114 -0.778 1.166
H 2.927 -0.939 1.864
H -0.069 0.157 -0.259
F -5.634 1.915 0.610
H -2.237 1.219 -0.521
C -3.343 2.059 1.046
SMILES: FC(F)/C=C/C=C/C=C\c1ccncc1

29
C13H11N5
H 1.006 3.410 -3.957
H -1.091 2.402 -3.116
C -0.350 -0.689 1.130
H -3.566 -0.448 1.443
C 0.745 1.518 1.075
H 1.593 1.877 1.657
C 0.814 2.071 -0.327
C -0.226 2.467 -2.471
C 1.989 2.642 -0.807
H 0.233 -5.751 0.756
H 2.979 3.567 -2.472
H -0.171 1.835 1.568
H -1.212 1.550 -0.794
N 0.762 0.066 1.106
C -2.621 -0.962 1.327
N 1.178 -3.929 0.749
H 2.852 2.713 -0.158
C -0.193 -2.125 1.023
C -2.596 -2.329 1.256
H 1.615 -0.426 0.894
N 1.036 -2.630 0.848
C 0.058 -4.687 0.835
C 0.954 3.036 -2.945
C -1.336 -2.944 1.092
N -1.184 -4.283 0.996
N -1.541 -0.137 1.261
C -0.297 1.989 -1.169
H -3.492 -2.927 1.314
C 2.061 3.124 -2.111
SMILES: c1ccc(CNc2nccc3ncnnc23)cc1